Bonds broken and formed, calculated (isolated molecules, 298.15 K, bond dissociation enthalpies in kJ/mol, ±2 kJ/mol)

CN(CS)C(=O)CCl + O (water) → OCS + CNC(=O)CCl
Broken: C-N in CN(CS)C(=O)CCl 355, O-H in O (water) 496
Formed: C-O in OCS 373, N-H in CNC(=O)CCl 459
ΔH = 851 - 832 = 19 kJ/mol